Reaction energies (calculated, isolated molecules, 298.15 K, ±0.04 eV)

{"reaction": "NC(=O)c1cc(C(=O)OC=NO)ncn1 + O → NC(=O)c1cc(C(=O)O)ncn1 + OC=NO", "type": "hydrolysis of the C(=O)-O bond", "reaction_enthalpy_ev": -0.436, "delta_g_ev": -0.477, "log10_k": 8.1}
{"reaction": "NC(=O)c1cc(C(=O)OC=NO)ncn1 + O[N+](=O)[O-] → NC(=O)c1cc(C(=O)OC=NO)nc([N+](=O)[O-])n1 + O", "type": "nitration of the aromatic ring with nitric acid", "reaction_enthalpy_ev": -0.988, "delta_g_ev": -0.927, "log10_k": 15.7}
{"reaction": "NC(=O)c1cc(C(=O)OC=NO)ncn1 + [H][H] → NC(=O)c1cc(C(=O)OCNO)ncn1", "type": "hydrogenation of the C=N bond", "reaction_enthalpy_ev": -0.856, "delta_g_ev": -0.462, "log10_k": 7.8}
{"reaction": "NC(=O)c1cc(C(=O)OC=NO)ncn1 + O[N+](=O)[O-] → NC(=O)c1ncnc(C(=O)OC=NO)c1[N+](=O)[O-] + O", "type": "nitration of the aromatic ring with nitric acid", "reaction_enthalpy_ev": -0.570, "delta_g_ev": -0.504, "log10_k": 8.5}
{"reaction": "NC(=O)c1cc(C(=O)OC=NO)ncn1 + ClCl → NC(=O)c1ncnc(C(=O)OC=NO)c1Cl + Cl", "type": "chlorination of the aromatic ring", "reaction_enthalpy_ev": -0.801, "delta_g_ev": -0.770, "log10_k": 13.0}
{"reaction": "NC(=O)c1cc(C(=O)OC=NO)ncn1 + O → N + O=C(O)c1cc(C(=O)OC=NO)ncn1", "type": "hydrolysis of the C(=O)-N bond", "reaction_enthalpy_ev": 0.221, "delta_g_ev": 0.235, "log10_k": -4.0}